Calculated reaction enthalpies from bond strengths (isolated molecules, 298.15 K, bond dissociation enthalpies in kcal/mol, ±0.5 kcal/mol)

CSCOc1cccc(F)c1 + C (methane) -> CSCOc1cccc(C)c1 + F (hydrogen fluoride): ΔH -8.3 kcal/mol
  broken: C-F in CSCOc1cccc(F)c1 126.4, C-H in C (methane) 104.7
  formed: C-C in CSCOc1cccc(C)c1 103.1, F-H in F (hydrogen fluoride) 136.3

CN(C)c1nc(CN)c[nH]1 + Cl (hydrogen chloride) -> CN(C)c1nc(C(N)Cl)c[nH]1 + [H][H] (hydrogen): ΔH 9.2 kcal/mol
  broken: C-H in CN(C)c1nc(CN)c[nH]1 83.5, Cl-H in Cl (hydrogen chloride) 103.0
  formed: C-Cl in CN(C)c1nc(C(N)Cl)c[nH]1 73.2, H-H in [H][H] (hydrogen) 104.1

CN(C)CC=CC(=O)CN + [H][H] (hydrogen) -> N (ammonia) + CC(=O)C=CCN(C)C: ΔH -19.1 kcal/mol
  broken: N-C in CN(C)CC=CC(=O)CN 80.5, H-H in [H][H] (hydrogen) 104.1
  formed: N-H in N (ammonia) 107.2, C-H in CC(=O)C=CCN(C)C 96.5